Electron affinities of radicals, calculated (gas phase, 298.15 K, from a machine-learned potential, ±0.5 kcal/mol):

radical,anion,electron affinity (kcal/mol)
COc1csc(C[NH])n1,COc1csc(C[NH-])n1,28.2
COc1csc(C[O])n1,COc1csc(C[O-])n1,58.4